Reaction enthalpies from bond strengths, calculated (isolated molecules, 298.15 K, bond dissociation enthalpies in kcal/mol, ±0.5 kcal/mol)

CC(=O)CC(N)C#N + hydrogen peroxide (OO) → CC(=O)CC(O)C#N + hydroxylamine (NO): ΔH -21.5 kcal/mol
  broken: C-N in CC(=O)CC(N)C#N 78.3, O-O in hydrogen peroxide (OO) 50.1
  formed: C-O in CC(=O)CC(O)C#N 86.3, N-O in hydroxylamine (NO) 63.6